Computed electron affinities of radicals (isolated molecules, 298.15 K, ±2 kJ/mol)

radical                                anion                                   electron affinity (kJ/mol)
CSCOC(=O)[C](O)CN                      CSCOC(=O)[C-](O)CN                      165
CN(C)[CH]C(=O)NCS(C)(=O)=O             CN(C)[CH-]C(=O)NCS(C)(=O)=O             166
CN(C)CC(=O)N[CH]S(C)(=O)=O             CN(C)CC(=O)N[CH-]S(C)(=O)=O             189
N#C[CH]COC=CC(F)F                      N#C[CH-]COC=CC(F)F                      219
[CH2]S(=O)(=O)CNC(=O)CN(C)C            [CH2-]S(=O)(=O)CNC(=O)CN(C)C            244
[O]CC(Cc1ccns1)Cc1cnccc1Cl             [O-]CC(Cc1ccns1)Cc1cnccc1Cl             259
CSCOC(=O)C([O])CN                      CSCOC(=O)C([O-])CN                      270
[CH2]S(=O)(=O)c1ccc(C(=O)OC2CCOC2)nc1  [CH2-]S(=O)(=O)c1ccc(C(=O)OC2CCOC2)nc1  274
CN(C)CC(=O)[N]CS(C)(=O)=O              CN(C)CC(=O)[N-]CS(C)(=O)=O              349